# Computed bond lengths and angles of C[C@@H]1CN[C@@H](CNC2(C(=O)O[C@@H]3C[C@@H]3C(F)F)CCCCC2)C1 (isolated molecules, atoms numbered as in the SMILES, hydrogens last)

bond: length (Å)
C1-C2: 1.518
C2-C3: 1.531
C3-N4: 1.460
N4-C5: 1.475
C5-C6: 1.513
C6-N7: 1.458
N7-C8: 1.450
C8-C9: 1.533
C9=O10: 1.205
C9-O11: 1.353
O11-C12: 1.411
C12-C13: 1.489
C13-C14: 1.512
C14-C15: 1.488
C15-F16: 1.361
C15-F17: 1.360
C8-C18: 1.535
C18-C19: 1.524
C19-C20: 1.525
C20-C21: 1.524
C21-C22: 1.525
C5-C23: 1.549
C23-C2: 1.538
C22-C8: 1.541
C14-C12: 1.491
C1-H24: 1.090
C1-H25: 1.090
C1-H26: 1.091
C2-H27: 1.094
C3-H28: 1.095
C3-H29: 1.089
N4-H30: 1.017
C5-H31: 1.093
C6-H32: 1.101
C6-H33: 1.093
N7-H34: 1.014
C12-H35: 1.078
C13-H36: 1.081
C13-H37: 1.078
C14-H38: 1.080
C15-H39: 1.088
C18-H40: 1.090
C18-H41: 1.091
C19-H42: 1.092
C19-H43: 1.091
C20-H44: 1.091
C20-H45: 1.095
C21-H46: 1.090
C21-H47: 1.091
C22-H48: 1.093
C22-H49: 1.093
C23-H50: 1.091
C23-H51: 1.091

angle: value (degrees)
C1-C2-C3: 114.5
C1-C2-C23: 114.3
C3-C2-C23: 102.1
C2-C3-N4: 105.9
C3-N4-C5: 104.6
N4-C5-C6: 110.4
N4-C5-C23: 107.1
C6-C5-C23: 113.4
C5-C6-N7: 109.9
C6-N7-C8: 115.6
N7-C8-C9: 110.5
N7-C8-C18: 110.8
N7-C8-C22: 108.3
C9-C8-C18: 111.4